# Computed bond lengths and angles (gas phase, atoms numbered as in the SMILES, hydrogens last)

## C=C[C@]1(S(N)(=O)=O)CC[C@H](N(C)[C@@]23CCC[C@@H]2CCO3)C1

| bond | length (Å) |
| --- | --- |
| C1=C2 | 1.332 |
| C2-C3 | 1.505 |
| C3-S4 | 1.799 |
| S4-N5 | 1.645 |
| S4=O6 | 1.434 |
| S4=O7 | 1.431 |
| C3-C8 | 1.562 |
| C8-C9 | 1.526 |
| C9-C10 | 1.527 |
| C10-N11 | 1.458 |
| N11-C12 | 1.458 |
| N11-C13 | 1.443 |
| C13-C14 | 1.532 |
| C14-C15 | 1.523 |
| C15-C16 | 1.530 |
| C16-C17 | 1.542 |
| C17-C18 | 1.529 |
| C18-C19 | 1.522 |
| C19-O20 | 1.421 |
| C10-C21 | 1.539 |
| C21-C3 | 1.539 |
| C17-C13 | 1.556 |
| O20-C13 | 1.451 |

| angle | value (degrees) |
| --- | --- |
| C1-C2-C3 | 125.7 |
| C2-C3-S4 | 106.7 |
| C2-C3-C8 | 111.7 |
| C2-C3-C21 | 116.3 |
| S4-C3-C8 | 106.3 |
| S4-C3-C21 | 109.8 |
| C8-C3-C21 | 105.7 |
| C3-S4-N5 | 103.6 |
| C3-S4-O6 | 108.7 |
| C3-S4-O7 | 107.4 |
| N5-S4-O6 | 105.9 |
| N5-S4-O7 | 109.5 |
| O6-S4-O7 | 120.5 |
| C3-C8-C9 | 104.7 |

## C=C[C@]1(S(N)(=O)=O)CC[C@@H](N(C)[C@]23CCC[C@H]2CCO3)C1

| bond | length (Å) |
| --- | --- |
| C1=C2 | 1.332 |
| C2-C3 | 1.504 |
| C3-S4 | 1.800 |
| S4-N5 | 1.646 |
| S4=O6 | 1.431 |
| S4=O7 | 1.433 |
| C3-C8 | 1.546 |
| C8-C9 | 1.524 |
| C9-C10 | 1.533 |
| C10-N11 | 1.460 |
| N11-C12 | 1.458 |
| N11-C13 | 1.442 |
| C13-C14 | 1.532 |
| C14-C15 | 1.524 |
| C15-C16 | 1.529 |
| C16-C17 | 1.542 |
| C17-C18 | 1.527 |
| C18-C19 | 1.521 |
| C19-O20 | 1.421 |
| C10-C21 | 1.535 |
| C21-C3 | 1.553 |
| C17-C13 | 1.556 |
| O20-C13 | 1.451 |

| angle | value (degrees) |
| --- | --- |
| C1-C2-C3 | 125.4 |
| C2-C3-S4 | 106.6 |
| C2-C3-C8 | 116.0 |
| C2-C3-C21 | 112.4 |
| S4-C3-C8 | 109.9 |
| S4-C3-C21 | 106.2 |
| C8-C3-C21 | 105.4 |
| C3-S4-N5 | 103.5 |
| C3-S4-O6 | 107.3 |
| C3-S4-O7 | 108.8 |
| N5-S4-O6 | 109.3 |
| N5-S4-O7 | 106.1 |
| O6-S4-O7 | 120.5 |
| C3-C8-C9 | 105.3 |

## C=C[C@]1(S(N)(=O)=O)CC[C@@H](N(C)[C@]23CCC[C@@H]2CCO3)C1

| bond | length (Å) |
| --- | --- |
| C1=C2 | 1.331 |
| C2-C3 | 1.503 |
| C3-S4 | 1.794 |
| S4-N5 | 1.651 |
| S4=O6 | 1.432 |
| S4=O7 | 1.429 |
| C3-C8 | 1.539 |
| C8-C9 | 1.529 |
| C9-C10 | 1.555 |
| C10-N11 | 1.466 |
| N11-C12 | 1.453 |
| N11-C13 | 1.458 |
| C13-C14 | 1.529 |
| C14-C15 | 1.560 |
| C15-C16 | 1.563 |
| C16-C17 | 1.517 |
| C17-C18 | 1.519 |
| C18-C19 | 1.553 |
| C19-O20 | 1.444 |
| C10-C21 | 1.542 |
| C21-C3 | 1.533 |
| C17-C13 | 1.521 |
| O20-C13 | 1.425 |

| angle | value (degrees) |
| --- | --- |
| C1-C2-C3 | 126.0 |
| C2-C3-S4 | 109.2 |
| C2-C3-C8 | 110.2 |
| C2-C3-C21 | 115.3 |
| S4-C3-C8 | 111.3 |
| S4-C3-C21 | 108.1 |
| C8-C3-C21 | 102.6 |
| C3-S4-N5 | 103.2 |
| C3-S4-O6 | 108.1 |
| C3-S4-O7 | 108.2 |
| N5-S4-O6 | 107.1 |
| N5-S4-O7 | 107.9 |
| O6-S4-O7 | 121.0 |
| C3-C8-C9 | 102.7 |

## Cc1cocc1CC(=O)c1nnc(O)c2cccnc12

| bond | length (Å) |
| --- | --- |
| C1-C2 | 1.492 |
| C2:C3 | 1.355 |
| C3:O4 | 1.363 |
| O4:C5 | 1.356 |
| C5:C6 | 1.356 |
| C6-C7 | 1.496 |
| C7-C8 | 1.512 |
| C8=O9 | 1.207 |
| C8-C10 | 1.509 |
| C10:N11 | 1.306 |
| N11:N12 | 1.364 |
| N12:C13 | 1.301 |
| C13-O14 | 1.343 |
| C13:C15 | 1.425 |
| C15:C16 | 1.407 |
| C16:C17 | 1.372 |
| C17:C18 | 1.412 |
| C18:N19 | 1.317 |
| N19:C20 | 1.354 |
| C6:C2 | 1.442 |
| C20:C10 | 1.431 |
| C20:C15 | 1.398 |

| angle | value (degrees) |
| --- | --- |
| C1-C2-C3 | 127.9 |
| C1-C2-C6 | 126.8 |
| C3-C2-C6 | 105.3 |
| C2-C3-O4 | 111.3 |
| C3-O4-C5 | 106.3 |
| O4-C5-C6 | 111.0 |
| C5-C6-C7 | 127.4 |
| C5-C6-C2 | 106.1 |
| C7-C6-C2 | 126.5 |
| C6-C7-C8 | 109.7 |
| C7-C8-O9 | 124.0 |
| C7-C8-C10 | 115.5 |
| O9-C8-C10 | 120.4 |
| C8-C10-N11 | 115.1 |

## CS(=O)(=O)/C(O)=C/C(=O)CF

| bond | length (Å) |
| --- | --- |
| C1-S2 | 1.761 |
| S2=O3 | 1.428 |
| S2=O4 | 1.429 |
| S2-C5 | 1.792 |
| C5-O6 | 1.320 |
| C5=C7 | 1.352 |
| C7-C8 | 1.448 |
| C8=O9 | 1.234 |
| C8-C10 | 1.510 |
| C10-F11 | 1.375 |

| angle | value (degrees) |
| --- | --- |
| C1-S2-O3 | 108.7 |
| C1-S2-O4 | 109.3 |
| C1-S2-C5 | 102.0 |
| O3-S2-O4 | 121.0 |
| O3-S2-C5 | 107.2 |
| O4-S2-C5 | 106.9 |
| S2-C5-O6 | 113.3 |
| S2-C5-C7 | 120.5 |
| O6-C5-C7 | 126.2 |
| C5-C7-C8 | 118.1 |
| C7-C8-O9 | 122.7 |
| C7-C8-C10 | 119.9 |
| O9-C8-C10 | 117.4 |
| C8-C10-F11 | 111.8 |

## CS(=O)(=O)/C(O)=C\C(=O)CF

| bond | length (Å) |
| --- | --- |
| C1-S2 | 1.757 |
| S2=O3 | 1.445 |
| S2=O4 | 1.424 |
| S2-C5 | 1.817 |
| C5-O6 | 1.333 |
| C5=C7 | 1.344 |
| C7-C8 | 1.463 |
| C8=O9 | 1.216 |
| C8-C10 | 1.517 |
| C10-F11 | 1.379 |

| angle | value (degrees) |
| --- | --- |
| C1-S2-O3 | 107.4 |
| C1-S2-O4 | 110.6 |
| C1-S2-C5 | 106.3 |
| O3-S2-O4 | 120.0 |
| O3-S2-C5 | 101.4 |
| O4-S2-C5 | 110.1 |
| S2-C5-O6 | 111.1 |
| S2-C5-C7 | 127.3 |
| O6-C5-C7 | 121.4 |
| C5-C7-C8 | 125.3 |
| C7-C8-O9 | 125.1 |
| C7-C8-C10 | 117.5 |
| O9-C8-C10 | 117.4 |
| C8-C10-F11 | 112.7 |